Computed geometry (isolated molecules, Å, at the energy minimum):

24
C10H10N2O2
C -0.6042 1.3654 0.5898
C -1.9672 -0.3164 1.5837
C 2.0317 -1.4551 -2.0340
H -2.6375 1.6852 1.2474
H -1.1080 -2.2547 1.8414
C 0.2597 -0.8541 0.9239
O -4.1414 0.1107 2.2176
H 2.0530 1.8317 0.1993
O -3.3471 -1.8724 2.5767
N -3.2493 -0.7239 2.1714
H 2.5657 1.2595 -2.1326
N 2.7432 -2.3141 -1.7292
H 1.1031 -0.2358 -3.4463
H 0.8826 1.7399 -1.9689
C -0.9483 -1.2490 1.4861
C -1.8185 0.9912 1.1458
H 0.1405 -0.6034 -2.0216
C 1.7352 0.8628 -0.1878
C 1.6050 0.9646 -1.7105
H 1.0656 -1.5703 0.8331
C 1.1422 -0.3408 -2.3633
H 2.5167 0.1435 0.0597
C 0.4460 0.4519 0.4694
H -0.4688 2.3837 0.2489

Structure: N#CCCCc1ccc([N+](=O)[O-])cc1